Effects of one substituent (calculated, isolated molecules, 298.15 K, machine-learned potential, ±0.019 eV):

Bond dissociation enthalpy:

{"substituent": "4-fluorophenyl", "molecule": "Fc1ccc(CC(F)Cl)cc1", "product": "[CH2]c1ccc(F)cc1 + F[CH]Cl", "bond_dissociation_enthalpy_ev": 3.471}
{"substituent": "phenyl", "molecule": "FC(Cl)Cc1ccccc1", "product": "F[CH]Cl + [CH2]c1ccccc1", "bond_dissociation_enthalpy_ev": 3.473}
{"substituent": "acetyl", "molecule": "CC(=O)CC(F)Cl", "product": "[CH2]C(C)=O + F[CH]Cl", "bond_dissociation_enthalpy_ev": 3.703}
{"substituent": "mercapto", "molecule": "FC(Cl)CS", "product": "F[CH]Cl + [CH2]S", "bond_dissociation_enthalpy_ev": 3.719}
{"substituent": "amino", "molecule": "NCC(F)Cl", "product": "[CH2]N + F[CH]Cl", "bond_dissociation_enthalpy_ev": 3.732}
{"substituent": "carboxy", "molecule": "O=C(O)CC(F)Cl", "product": "[CH2]C(=O)O + F[CH]Cl", "bond_dissociation_enthalpy_ev": 3.756}
{"substituent": "hydroxy", "molecule": "OCC(F)Cl", "product": "[CH2]O + F[CH]Cl", "bond_dissociation_enthalpy_ev": 3.874}
{"substituent": "fluoro", "molecule": "FCC(F)Cl", "product": "[CH2]F + F[CH]Cl", "bond_dissociation_enthalpy_ev": 3.969}
{"substituent": "allyl", "molecule": "C=CCCC(F)Cl", "product": "[CH2]CC=C + F[CH]Cl", "bond_dissociation_enthalpy_ev": 4.033}
{"substituent": "H", "molecule": "CC(F)Cl", "product": "[CH3] + F[CH]Cl", "bond_dissociation_enthalpy_ev": 4.038}

{"substituent": "phenyl", "molecule": "CC(C)CCc1ccccc1", "product": "[CH2]C(C)C + [CH2]c1ccccc1", "bond_dissociation_enthalpy_ev": 3.349}
{"substituent": "methylthio", "molecule": "CSCCC(C)C", "product": "[CH2]SC + [CH2]C(C)C", "bond_dissociation_enthalpy_ev": 3.532}
{"substituent": "formyl", "molecule": "CC(C)CCC=O", "product": "[CH2]C(C)C + [CH2]C=O", "bond_dissociation_enthalpy_ev": 3.576}
{"substituent": "acetamido", "molecule": "CC(=O)NCCC(C)C", "product": "[CH2]NC(C)=O + [CH2]C(C)C", "bond_dissociation_enthalpy_ev": 3.622}
{"substituent": "cyano", "molecule": "CC(C)CCC#N", "product": "[CH2]C(C)C + [CH2]C#N", "bond_dissociation_enthalpy_ev": 3.624}
{"substituent": "carbamoyl", "molecule": "CC(C)CCC(N)=O", "product": "[CH2]C(C)C + [CH2]C(N)=O", "bond_dissociation_enthalpy_ev": 3.734}
{"substituent": "tert-butyl", "molecule": "CC(C)CCC(C)(C)C", "product": "[CH2]C(C)C + [CH2]C(C)(C)C", "bond_dissociation_enthalpy_ev": 3.834}
{"substituent": "isopropyl", "molecule": "CC(C)CCC(C)C", "product": "[CH2]C(C)C + [CH2]C(C)C", "bond_dissociation_enthalpy_ev": 3.839}
{"substituent": "benzyl", "molecule": "CC(C)CCCc1ccccc1", "product": "[CH2]C(C)C + [CH2]Cc1ccccc1", "bond_dissociation_enthalpy_ev": 3.875}
{"substituent": "acetoxy", "molecule": "CC(=O)OCCC(C)C", "product": "[CH2]OC(C)=O + [CH2]C(C)C", "bond_dissociation_enthalpy_ev": 3.876}
{"substituent": "bromo", "molecule": "CC(C)CCBr", "product": "[CH2]C(C)C + [CH2]Br", "bond_dissociation_enthalpy_ev": 3.901}
{"substituent": "trifluoromethyl", "molecule": "CC(C)CCC(F)(F)F", "product": "[CH2]C(C)C + [CH2]C(F)(F)F", "bond_dissociation_enthalpy_ev": 4.033}

Oxime formation with NO:

{"substituent": "carbamoyl", "molecule": "NC(=O)CC(=O)C(=O)O", "product": "NC(=O)CC(=NO)C(=O)O + O", "reaction_enthalpy_ev": -0.677}
{"substituent": "methylsulfonyl", "molecule": "CS(=O)(=O)CC(=O)C(=O)O", "product": "CS(=O)(=O)CC(=NO)C(=O)O + O", "reaction_enthalpy_ev": -0.672}
{"substituent": "carboxy", "molecule": "O=C(O)CC(=O)C(=O)O", "product": "O=C(O)CC(=NO)C(=O)O + O", "reaction_enthalpy_ev": -0.639}
{"substituent": "trifluoromethyl", "molecule": "O=C(O)C(=O)CC(F)(F)F", "product": "O=C(O)C(CC(F)(F)F)=NO + O", "reaction_enthalpy_ev": -0.639}
{"substituent": "4-cyanophenyl", "molecule": "N#Cc1ccc(CC(=O)C(=O)O)cc1", "product": "N#Cc1ccc(CC(=NO)C(=O)O)cc1 + O", "reaction_enthalpy_ev": -0.635}
{"substituent": "4-(trifluoromethyl)phenyl", "molecule": "O=C(O)C(=O)Cc1ccc(C(F)(F)F)cc1", "product": "O=C(O)C(Cc1ccc(C(F)(F)F)cc1)=NO + O", "reaction_enthalpy_ev": -0.626}
{"substituent": "methoxy", "molecule": "COCC(=O)C(=O)O", "product": "COCC(=NO)C(=O)O + O", "reaction_enthalpy_ev": -0.589}
{"substituent": "4-aminophenyl", "molecule": "Nc1ccc(CC(=O)C(=O)O)cc1", "product": "Nc1ccc(CC(=NO)C(=O)O)cc1 + O", "reaction_enthalpy_ev": -0.587}
{"substituent": "trifluoromethoxy", "molecule": "O=C(O)C(=O)COC(F)(F)F", "product": "O=C(O)C(COC(F)(F)F)=NO + O", "reaction_enthalpy_ev": -0.578}
{"substituent": "methylthio", "molecule": "CSCC(=O)C(=O)O", "product": "CSCC(=NO)C(=O)O + O", "reaction_enthalpy_ev": -0.555}
{"substituent": "isopropyl", "molecule": "CC(C)CC(=O)C(=O)O", "product": "CC(C)CC(=NO)C(=O)O + O", "reaction_enthalpy_ev": -0.519}
{"substituent": "2-hydroxyethyl", "molecule": "O=C(O)C(=O)CCCO", "product": "O=C(O)C(CCCO)=NO + O", "reaction_enthalpy_ev": -0.507}